Acidities, calculated (isolated molecules, 298.15 K, machine-learned potential, ±0.6 kcal/mol)

C#CCC1=CC(CC#N)C1

{"ion_formed": "C#CCC1=CC([CH-]C#N)C1", "atom": "C", "deprotonation_enthalpy_kcal_per_mol": 370.5}
{"ion_formed": "[C-]#CCC1=CC(CC#N)C1", "atom": "C", "deprotonation_enthalpy_kcal_per_mol": 372.4}

CC(=O)CC(O)C(=O)Cc1ccc(F)cc1

{"ion_formed": "CC(=O)CC(O)C(=O)[CH-]c1ccc(F)cc1", "atom": "C", "deprotonation_enthalpy_kcal_per_mol": 335.2}
{"ion_formed": "CC(=O)[CH-]C(O)C(=O)Cc1ccc(F)cc1", "atom": "C", "deprotonation_enthalpy_kcal_per_mol": 342.6}
{"ion_formed": "[CH2-]C(=O)CC(O)C(=O)Cc1ccc(F)cc1", "atom": "C", "deprotonation_enthalpy_kcal_per_mol": 346.2}
{"ion_formed": "CC(=O)C[C-](O)C(=O)Cc1ccc(F)cc1", "atom": "C", "deprotonation_enthalpy_kcal_per_mol": 348.2}
{"ion_formed": "CC(=O)CC([O-])C(=O)Cc1ccc(F)cc1", "atom": "O", "deprotonation_enthalpy_kcal_per_mol": 358.6}